**Bonds broken and formed, calculated (isolated molecules, 298.15 K, bond dissociation enthalpies in kcal/mol, machine-learned potential, ±0.6 kcal/mol)**

CC(=O)OC=CC1CC1C(N)=O + N -> NC(N)=O + CC(=O)OC=CC1CC1
Broken: C-C in CC(=O)OC=CC1CC1C(N)=O 99.4, N-H in N 107.2
Formed: C-N in NC(N)=O 96.9, C-H in CC(=O)OC=CC1CC1 109.4
ΔH = 206.6 - 206.3 = 0.3 kcal/mol